## Computed geometry (isolated molecules, Å, at the energy minimum)

27
C9H13F3OS
C -0.318 0.815 1.654
H -1.194 0.308 2.062
H 0.082 2.137 -0.001
C 0.798 -0.191 1.375
C 0.939 -2.756 -1.465
F -2.670 4.440 0.844
H -0.506 -1.743 0.682
S -1.427 0.498 -0.895
O -1.814 2.464 0.777
H 1.576 -3.022 0.634
C 0.385 -1.210 0.331
C -0.150 -1.758 -1.935
F -0.541 4.256 1.125
C 1.439 -2.229 -0.099
C -0.752 1.567 0.412
H 2.400 -1.724 -0.215
F -1.389 3.958 -0.821
H 1.071 -0.688 2.308
H 0.872 0.042 -1.337
H -1.145 -2.182 -1.790
C 0.024 -0.566 -1.001
H 1.692 0.336 1.025
H 1.755 -2.816 -2.182
C -1.604 3.753 0.480
H 0.522 -3.757 -1.371
H 0.011 1.554 2.386
H -0.056 -1.486 -2.984
SMILES: FC(F)(F)O[C@H]1CC[C@@H]2CCC[C@H]2S1

19
C6H12O
H -1.123 -2.772 -1.237
C 1.316 0.136 0.835
H 0.684 -1.212 -1.537
C 0.089 0.310 -0.071
H -0.948 1.647 1.257
H 1.264 1.170 -1.687
C -1.124 0.688 0.770
H 0.610 2.358 -0.552
O 1.149 -0.865 1.819
H -1.900 -1.687 0.037
C -1.091 -1.860 -0.659
H -0.451 1.586 -1.736
H 2.194 -0.071 0.213
C -0.100 -0.983 -0.820
C 0.398 1.423 -1.073
H 1.500 1.065 1.377
H -2.013 0.781 0.147
H -1.314 -0.048 1.548
H 0.862 -1.665 1.368
SMILES: C=CC(C)(C)CO

42
C15H23N3S
H 2.758 -2.229 0.159
H 4.323 -1.722 -1.661
H -2.034 0.311 3.389
C 2.769 -0.221 -4.075
H -2.937 4.368 2.347
C -2.788 3.376 1.914
C 2.185 -1.622 -1.809
N 1.510 -0.503 1.742
H -3.324 2.373 3.741
C -2.249 0.958 2.532
C 3.484 -1.358 -2.247
H 3.027 0.328 -4.970
H -0.704 -0.350 -1.828
N -0.830 -0.480 1.150
C 1.442 -0.416 -3.728
H -3.712 3.099 1.403
H 0.728 0.022 -0.087
H -0.189 1.319 2.051
C 1.953 -2.422 -0.551
H -1.613 2.715 3.584
H -0.728 3.751 1.365
H 2.407 -0.239 1.359
C 1.125 -1.129 -2.572
H -1.886 4.158 0.101
H -1.472 -2.259 -0.609
C 0.585 -2.129 0.062
C -2.496 2.379 3.031
C -1.074 0.882 1.575
H -0.902 -1.613 -3.017
C -0.309 -1.318 -2.150
S -1.414 1.854 0.068
H -3.136 0.565 2.030
H -1.050 -1.113 1.912
C -0.471 -2.336 -1.027
H 0.655 -0.013 -4.352
C -1.663 3.443 0.892
N 3.795 -0.679 -3.348
H 2.003 -3.488 -0.790
H -0.351 -3.346 -1.428
H 0.404 -2.846 0.873
C 0.525 -0.726 0.682
H 1.651 -1.346 2.286
SMILES: N[C@H](N[C@@H]1CCCCS1)[C@H]1CCc2ccncc2C1

24
C9H12N2O
H 1.597 3.541 -0.192
H -0.217 3.053 -1.689
C -1.746 -2.658 -0.167
C -1.345 -0.132 -1.350
C -0.463 -0.606 -0.358
C -1.248 1.167 -1.821
H 1.235 -2.070 1.210
H 3.801 2.866 2.121
N -0.524 -1.921 0.082
H -1.936 1.502 -2.584
H -1.915 -2.776 -1.235
C 0.578 1.592 -0.327
C -0.288 2.039 -1.321
N 2.397 2.176 1.112
H -1.644 -3.652 0.260
C 0.487 0.285 0.155
H -2.107 -0.778 -1.757
H -2.628 -2.177 0.273
O 3.235 3.248 1.448
C 1.571 2.528 0.204
C 0.166 -2.247 1.313
H 1.171 -0.013 0.932
H 0.024 -3.303 1.522
H -0.199 -1.666 2.169
SMILES: CN(C)c1cccc(/C=N/O)c1

18
C8H5ClF2N2
F 1.191 3.060 -0.218
C -0.427 0.822 -1.519
H -0.629 1.634 -2.202
F -0.978 3.251 -0.119
C -0.296 -1.595 -1.155
C -0.530 -0.499 -1.970
N 0.344 -2.102 1.244
C 0.609 -1.262 2.292
H -0.386 -2.601 -1.536
C 0.166 0.007 0.645
Cl -0.974 -0.776 -3.621
C -0.075 1.087 -0.205
C 0.051 -1.306 0.160
H 0.866 -1.644 3.266
C 0.067 2.488 0.298
H 0.359 -3.104 1.271
H 0.127 2.537 1.382
N 0.517 0.003 1.986
SMILES: FC(F)c1cc(Cl)cc2[nH]cnc12

27
C8H15NOSSi
O -1.601 -0.979 -0.329
H -1.103 3.428 -1.244
H -1.849 -3.455 -0.919
C -0.513 1.255 1.088
Si 0.642 2.014 -0.200
H -1.524 1.131 0.696
C -0.821 -1.395 0.496
H 0.439 -3.029 0.032
H 0.500 4.115 -1.500
H -2.500 -3.587 0.703
H -0.567 1.879 1.981
C 2.287 2.342 0.616
H 1.329 -0.090 -1.312
H -0.218 -3.101 1.656
C -0.137 3.610 -0.771
C -1.603 -3.735 0.103
H 2.999 2.757 -0.099
H -0.295 4.296 0.062
C -0.464 -2.861 0.623
C -1.240 -5.150 0.141
H 1.488 1.289 -2.396
H 2.717 1.422 1.016
H -0.106 0.589 -2.083
H 2.188 3.053 1.437
S 0.028 -0.374 1.653
N -0.929 -6.263 0.181
C 0.853 0.839 -1.631
SMILES: C[Si](C)(C)CSC(=O)CCC#N